## Vibrations of O=C(O)[C@@H]1c2cccnc2CC[C@@H]1/C=N/c1ccc2[nH]ncc2c1, C18H16N4O2, calculated (gas phase, harmonic)

Vibrational wavenumbers, cm⁻¹: 17, 28, 37, 62, 84, 86, 100, 136, 159, 181, 210, 224, 243, 266, 295, 345, 346, 391, 400, 405, 431, 438, 444, 472, 507, 519, 530, 580, 589, 608, 626, 638, 670, 679, 715, 724, 743, 762, 782, 792, 814, 818, 837, 850, 855, 886, 897, 924, 945, 953, 958, 966, 972, 979, 1000, 1027, 1067, 1076, 1083, 1112, 1132, 1146, 1152, 1157, 1173, 1186, 1202, 1228, 1241, 1245, 1263, 1269, 1285, 1291, 1297, 1309, 1315, 1326, 1367, 1375, 1378, 1390, 1392, 1413, 1423, 1465, 1474, 1486, 1490, 1496, 1507, 1539, 1620, 1628, 1635, 1670, 1705, 1812, 2987, 3022, 3026, 3052, 3089, 3100, 3117, 3172, 3185, 3191, 3192, 3207, 3210, 3255, 3696, 3764
Zero-point energy: 8.619 eV
Entropy at 298.15 K (vibrations below 60 cm^-1 counted as 60): 592.5 J/(mol K)
Rotational constants (GHz): 0.786, 0.100, 0.095